Calculated geometry (gas phase, Å, at the energy minimum)

C/N=C(/CC1CC1)OC, C7H13NO:

22
C/N=C(/CC1CC1)OC
C 0.344 -0.445 -0.748
C 0.331 -2.769 -0.764
C -1.659 0.658 -1.504
C 0.938 0.595 2.103
H -0.569 -2.861 -0.152
C 0.950 0.904 -0.489
H -2.680 0.346 -1.697
H -1.044 1.578 2.352
H 0.827 2.497 1.010
H 1.350 1.083 2.972
H 0.618 1.620 -1.240
H 1.011 -3.578 -0.516
N 1.009 -1.501 -0.532
C -0.490 0.888 1.734
H -1.071 0.073 1.326
C 0.638 1.438 0.900
H 0.026 -2.869 -1.807
H 1.299 -0.405 1.910
H -1.248 1.112 -2.406
O -0.955 -0.529 -1.162
H -1.649 1.380 -0.689
H 2.025 0.785 -0.598

Rotational constants (GHz): 2.129, 1.354, 1.040

NCC(=S)OCc1ccccc1, C9H11NOS:

23
NCC(=S)OCc1ccccc1
C -0.321 1.546 1.586
C 0.766 1.489 -0.546
H 0.791 -0.615 2.678
C -0.070 1.198 3.035
H -0.738 -3.160 -2.774
H -1.420 1.013 -2.083
H 1.791 1.728 -0.816
C 0.330 0.193 -1.163
N 0.045 -0.239 3.249
C -0.819 0.125 -1.945
H 0.857 1.674 3.354
H -2.092 -1.123 -3.137
H 0.105 2.306 -0.828
H 1.301 -3.052 -1.375
O 0.808 1.389 0.893
C -0.441 -2.224 -2.323
H -0.890 1.584 3.632
C 1.090 -0.959 -0.961
C -1.200 -1.079 -2.529
C 0.705 -2.164 -1.534
S -1.774 1.977 0.986
H 1.986 -0.908 -0.355
H -0.809 -0.697 2.955

Rotational constants (GHz): 1.349, 0.526, 0.466